Calculated bond strengths (isolated molecules, 298.15 K, ±0.5 kcal/mol)

NCC1=CCCS1(=O)=O

bond	radicals formed	bond dissociation enthalpy (kcal/mol)
C-H	NCC1=[C]CCS1(=O)=O + [H]	111.6
C-C	[CH2]N + O=S1(=O)[C]=CCC1	102.3
N-H	[NH]CC1=CCCS1(=O)=O + [H]	100.3
C-H	NCC1=CC[CH]S1(=O)=O + [H]	99.4
C-H	NCC1=C[CH]CS1(=O)=O + [H]	85.7
C-H	N[CH]C1=CCCS1(=O)=O + [H]	78.6
C-N	[NH2] + [CH2]C1=CCCS1(=O)=O	73.6

CS(=O)(=O)C1CC1Br

bond	radicals formed	bond dissociation enthalpy (kcal/mol)
C-H	CS(=O)(=O)[C]1CC1Br + [H]	109.5
C-H	CS(=O)(=O)C1[CH]C1Br + [H]	109.3
C-H	CS(=O)(=O)C1C[C]1Br + [H]	106.3
C-H	[CH2]S(=O)(=O)C1CC1Br + [H]	104.6
C-S	C[S](=O)=O + BrC1[CH]C1	79.7
C-Br	CS(=O)(=O)C1[CH]C1 + [Br]	77.1
C-S	[CH3] + O=[S](=O)C1CC1Br	73.8

C#CC1C=CNC=C1

bond	radicals formed	bond dissociation enthalpy (kcal/mol)
C-H	[C]#CC1C=CNC=C1 + [H]	131.6
C-H	C#CC1[C]=CNC=C1 + [H]	114.1
C-H	C#CC1C=[C]NC=C1 + [H]	111.7
C-C	[C]#C + [CH]1C=CNC=C1	94.7
N-H	C#CC1C=C[N]C=C1 + [H]	82.5
C-H	C#C[C]1C=CNC=C1 + [H]	62.8

C=CCC1(C)OCCO1

bond	radicals formed	bond dissociation enthalpy (kcal/mol)
C-H	[CH]=CCC1(C)OCCO1 + [H]	111.2
C-H	C=[C]CC1(C)OCCO1 + [H]	108.5
C-H	[CH2]C1(CC=C)OCCO1 + [H]	103.7
C-C	[CH]=C + [CH2]C1(C)OCCO1	102.8
C-H	C=CCC1(C)O[CH]CO1 + [H]	95.1
C-H	C=C[CH]C1(C)OCCO1 + [H]	87.8
C-C	C=CC[C]1OCCO1 + [CH3]	87.4
C-C	[CH2]C=C + C[C]1OCCO1	71.7